Bonds broken and formed (calculated, gas phase, 298.15 K, bond dissociation enthalpies in kJ/mol, machine-learned potential, ±2 kJ/mol):

CC(C[N+](=O)[O-])C1CC1 + hydrogen chloride (Cl) → CC(CCl)C1CC1 + O=[NH+][O-]: ΔH 42.7 kJ/mol
  broken: C-N in CC(C[N+](=O)[O-])C1CC1 264.1, Cl-H in hydrogen chloride (Cl) 431.1
  formed: C-Cl in CC(CCl)C1CC1 358.0, N-H in O=[NH+][O-] 294.5

CC(Cc1ccccc1)C(N)=O + hydrogen chloride (Cl) → chloromethane (CCl) + NC(=O)CCc1ccccc1: ΔH 39.2 kJ/mol
  broken: C-C in CC(Cc1ccccc1)C(N)=O 353.7, Cl-H in hydrogen chloride (Cl) 431.1
  formed: C-Cl in chloromethane (CCl) 349.7, C-H in NC(=O)CCc1ccccc1 395.9

CC(Cc1ccccc1)CC1CC1 + hydrogen peroxide (OO) → CC(O)Cc1ccccc1 + hydroxymethylcyclopropane (OCC1CC1): ΔH -223.0 kJ/mol
  broken: C-C in CC(Cc1ccccc1)CC1CC1 359.1, O-O in hydrogen peroxide (OO) 209.5
  formed: C-O in CC(O)Cc1ccccc1 407.0, C-O in hydroxymethylcyclopropane (OCC1CC1) 384.6

CC(Cc1ccccc1)CS(C)(=O)=O + hydrogen bromide (Br) → CS(=O)(=O)CBr + CCCc1ccccc1: ΔH 48.5 kJ/mol
  broken: C-C in CC(Cc1ccccc1)CS(C)(=O)=O 386.7, Br-H in hydrogen bromide (Br) 364.7
  formed: C-Br in CS(=O)(=O)CBr 288.4, C-H in CCCc1ccccc1 414.5

CC(Cc1ccccc1)Cc1ccccc1 + hydrogen bromide (Br) → CC(CBr)Cc1ccccc1 + benzene (c1ccccc1): ΔH 23.1 kJ/mol
  broken: C-C in CC(Cc1ccccc1)Cc1ccccc1 433.6, Br-H in hydrogen bromide (Br) 364.7
  formed: C-Br in CC(CBr)Cc1ccccc1 304.2, C-H in benzene (c1ccccc1) 471.0

CC(Cl)CC(C)(C)C + water (O) → tert-butanol (CC(C)(C)O) + CC(C)Cl: ΔH 21.2 kJ/mol
  broken: C-C in CC(Cl)CC(C)(C)C 351.9, O-H in water (O) 496.4
  formed: C-O in tert-butanol (CC(C)(C)O) 402.1, C-H in CC(C)Cl 425.0